Conformers (calculated, gas phase, atoms numbered as in the SMILES, hydrogens last, ±0.4 kJ/mol)

**C#C[C@H]1CC(=O)N(C(C)=O)C1**

conformer,shape,relative energy (kJ/mol)
1,C5-N7-C8-C9 -7°,0.00
2,C5-N7-C8-C9 7°,1.72
3,C5-N7-C8-C9 171°,33.14

**C#C[C@H]1CC(=O)N(C(C)C)C1**

conformer,shape,relative energy (kJ/mol)
1,C5-N7-C8-C9 89°,0.00
2,C5-N7-C8-C9 -114°,2.38
3,C5-N7-C8-C9 -64°,5.36
4,C5-N7-C8-C9 63°,8.17

**C#C[C@H]1CC(=O)N(C2CC2)C1**

conformer,shape,relative energy (kJ/mol)
1,C5-N7-C8-C9 -64°,0.00
2,C5-N7-C8-C9 129°,1.96
3,C5-N7-C8-C9 116°,2.70
4,C5-N7-C8-C9 -48°,5.39
5,C5-N7-C8-C9 37°,12.68

**C#C[C@H]1CC(=O)N(Cl)C1**

conformer,shape,relative energy (kJ/mol)
1,differs in other angles,0.00
2,differs in other angles,3.64

15
C#C[C@H]1CC(=O)N(Cl)C1 conformer 1, 0.00 kJ/mol
C -0.9094 2.9021 -0.3781
C -0.8166 1.7118 -0.2160
C -0.6840 0.2751 -0.0191
C 0.0024 -0.4670 -1.1753
C 0.6905 -1.6513 -0.5206
O 1.2368 -2.5816 -1.0529
N 0.5776 -1.4451 0.8443
Cl 1.5844 -2.3009 1.8929
C 0.1889 -0.0886 1.1933
H -0.9975 3.9502 -0.5229
H -1.6721 -0.1581 0.1388
H -0.6767 -0.7918 -1.9576
H 0.7793 0.1502 -1.6280
H 1.0579 0.5695 1.2715
H -0.3616 -0.0744 2.1298

15
C#C[C@H]1CC(=O)N(Cl)C1 conformer 2, 3.64 kJ/mol
C 0.0721 2.4461 1.4130
C 0.2046 1.2752 1.1619
C 0.3510 -0.1422 0.8370
C -0.9997 -0.7797 0.4640
C -1.0811 -0.6850 -1.0489
O -2.0182 -0.9413 -1.7595
N 0.1636 -0.2555 -1.4655
Cl 0.6026 -0.4148 -3.0834
C 1.1898 -0.3332 -0.4418
H -0.0444 3.4780 1.6336
H 0.8189 -0.6553 1.6748
H -1.8532 -0.2961 0.9280
H -1.0176 -1.8397 0.7198
H 1.9278 0.4516 -0.5796
H 1.6839 -1.3082 -0.4535

**C#C[C@H]1CC(=O)N(F)C1**

conformer,shape,relative energy (kJ/mol)
1,differs in other angles,0.00
2,differs in other angles,4.35

15
C#C[C@H]1CC(=O)N(F)C1 conformer 1, 0.00 kJ/mol
C 2.8560 0.6117 -0.8213
C 1.7609 0.1393 -0.6512
C 0.4320 -0.4142 -0.4328
C 0.1026 -0.7104 1.0425
C -1.3824 -0.4299 1.1690
O -2.0835 -0.5059 2.1385
N -1.7945 -0.0432 -0.1123
F -2.9276 0.7502 -0.1095
C -0.6932 0.5465 -0.8527
H 3.8232 1.0214 -0.9755
H 0.3253 -1.3307 -1.0131
H 0.6151 -0.0130 1.7052
H 0.3481 -1.7209 1.3548
H -0.4910 1.5680 -0.5221
H -0.8910 0.5313 -1.9195

15
C#C[C@H]1CC(=O)N(F)C1 conformer 2, 4.35 kJ/mol
C 1.5444 -0.5768 2.3290
C 0.6669 -0.5936 1.5042
C -0.3961 -0.6049 0.5017
C -1.0279 0.7912 0.3097
C -0.3677 1.3579 -0.9318
O -0.5726 2.4042 -1.4810
N 0.5567 0.3901 -1.3312
F 0.8717 0.4464 -2.6761
C 0.1542 -0.9344 -0.9000
H 2.3216 -0.5611 3.0520
H -1.1444 -1.3407 0.7883
H -2.0934 0.7173 0.0948
H -0.8931 1.4478 1.1635
H 1.0058 -1.6060 -0.8724
H -0.6260 -1.3375 -1.5506